Relaxed molecules, computed positions (Å). Atoms in no particular order

Positions:
C1 -1.40 -0.39 2.13
H2 -1.32 -2.82 -0.87
N3 0.86 5.41 -2.07
H4 -1.43 2.84 -2.51
H5 2.58 -2.63 -0.21
H6 0.84 -1.54 0.89
C7 -0.36 -2.71 -0.40
H8 -2.16 0.69 -1.53
C9 0.10 3.16 -1.04
C10 -1.14 -0.60 0.65
H11 1.96 -3.54 1.19
C12 -0.95 2.45 -1.63
H13 2.91 -4.36 -0.06
C14 0.73 2.67 0.10
H15 1.53 3.23 0.55
C16 -0.73 0.74 0.06
H17 0.81 1.08 1.53
S18 0.71 -4.02 -0.80
C19 -0.12 -1.66 0.39
C20 0.32 1.46 0.64
C21 2.18 -3.58 0.13
H22 -2.28 0.23 2.37
C23 -1.35 1.24 -1.08
C24 0.52 4.41 -1.61
H25 -2.10 -0.89 0.19
O26 -0.70 -0.83 3.01

Bonds of each atom but hydrogen, with their lengths:
C1: C10 1.52, H22 1.10, O26 1.21
N3: C24 1.15
C7: H2 1.07, S18 1.74, C19 1.34
C9: C12 1.40, C14 1.39, C24 1.44
C10: C1 1.52, C16 1.52, C19 1.49, H25 1.10
C12: H4 1.08, C9 1.40, C23 1.39
C14: C9 1.39, H15 1.08, C20 1.39
C16: C10 1.52, C20 1.40, C23 1.39
S18: C7 1.74, C21 1.79
C19: H6 1.09, C7 1.34, C10 1.49
C20: C14 1.39, C16 1.40, H17 1.08
C21: H5 1.09, H11 1.08, H13 1.09, S18 1.79
C23: H8 1.08, C12 1.39, C16 1.39
C24: N3 1.15, C9 1.44
O26: C1 1.21

Double bonds: C1=O26, C7=C19
Triple bond: N3#C24
Aromatic bonds: C9:C12, C9:C14, C12:C23, C14:C20, C16:C20, C16:C23

C10 [C@@H]: H25, C1, C16 clockwise seen from C19
C7=C19 E: S18 and C10 on opposite sides

SMILES: CS/C=C/[C@@H](C=O)c1ccc(C#N)cc1

Atoms in the order of the SMILES: C21, S18, C7, C19, C10, C1, O26, C16, C23, C12, C9, C24, N3, C14, C20

Positions:
C1 1.88 -1.58 -1.08
H2 -1.26 -1.42 0.34
H3 -1.87 0.24 0.63
C4 0.10 0.14 -0.18
N5 0.24 1.39 -0.48
H6 2.60 -2.28 -1.43
C7 1.09 -0.75 -0.69
C8 -1.01 -0.41 0.66
O9 -0.76 2.16 0.09
H10 -0.54 3.04 -0.21
Cl11 -0.48 -0.53 2.36

Bonds of each atom but hydrogen, with their lengths:
C1: H6 1.06, C7 1.21
C4: N5 1.29, C7 1.43, C8 1.50
N5: C4 1.29, O9 1.38
C7: C1 1.21, C4 1.43
C8: H2 1.09, H3 1.08, C4 1.50, Cl11 1.78
O9: N5 1.38, H10 0.96
Cl11: C8 1.78

Double bond: C4=N5
Triple bond: C1#C7

C4=N5 Z: C8 and O9 on the same side

SMILES: C#C/C(CCl)=N/O

Atoms in the order of the SMILES: C1, C7, C4, C8, Cl11, N5, O9

Positions:
H1 1.79 -0.45 -0.51
C2 2.32 -0.53 1.59
C3 -0.77 2.66 0.68
H4 2.61 -2.64 2.36
H5 -3.40 -1.58 -4.02
H6 0.17 -1.14 -1.85
C7 0.06 0.30 0.54
C8 -2.60 -1.23 -3.40
H9 1.28 2.03 0.95
H10 0.71 1.93 -0.70
C11 1.13 -2.11 0.73
H12 -0.18 0.53 -2.27
H13 -1.49 -1.06 -0.04
H14 1.01 -2.79 -0.11
H15 -3.13 0.61 -0.82
H16 0.31 -2.28 1.44
C17 -0.61 -0.38 -1.85
H18 -0.87 2.74 1.77
C19 -2.19 0.90 -0.39
C20 1.28 -0.59 0.44
H21 1.83 -0.27 2.53
C22 0.41 1.77 0.34
C23 -2.05 2.14 0.10
H24 3.30 -2.30 0.76
H25 -2.90 2.81 0.08
H26 3.19 0.10 1.45
C27 2.49 -2.06 1.45
C28 -1.69 -0.84 -2.71
H29 -0.59 3.68 0.32
H30 -0.34 0.19 1.55
C31 -1.08 -0.12 -0.41

Bonds of each atom but hydrogen, with their lengths:
C2: C20 1.55, H21 1.09, H26 1.08, C27 1.55
C3: H18 1.10, C22 1.52, C23 1.50, H29 1.10
C7: C20 1.51, C22 1.52, H30 1.09, C31 1.54
C8: H5 1.07, C28 1.21
C11: H14 1.09, H16 1.10, C20 1.55, C27 1.54
C17: H6 1.09, H12 1.09, C28 1.46, C31 1.54
C19: H15 1.07, C23 1.34, C31 1.51
C20: H1 1.09, C2 1.55, C7 1.51, C11 1.55
C22: C3 1.52, C7 1.52, H9 1.09, H10 1.09
C23: C3 1.50, C19 1.34, H25 1.08
C27: C2 1.55, H4 1.09, C11 1.54, H24 1.09
C28: C8 1.21, C17 1.46
C31: C7 1.54, H13 1.09, C17 1.54, C19 1.51

Double bond: C19=C23
Triple bond: C8#C28

SMILES: C#CC[C@@H]1C=CCC[C@@H]1C1CCC1

Atoms in the order of the SMILES: C8, C28, C17, C31, C19, C23, C3, C22, C7, C20, C11, C27, C2

Positions:
H1 -0.75 1.00 1.34
H2 1.23 -1.13 -1.49
H3 -1.44 -0.48 0.67
H4 1.16 0.81 -0.24
O5 0.36 -0.86 -1.17
H6 1.04 -0.63 0.77
C7 0.54 -0.06 -0.01
C8 -0.83 0.38 0.45
H9 -1.32 0.96 -0.33

Bonds of each atom but hydrogen, with their lengths:
O5: H2 0.97, C7 1.42
C7: H4 1.09, O5 1.42, H6 1.09, C8 1.51
C8: H1 1.09, H3 1.08, C7 1.51, H9 1.09

SMILES: CCO

Atoms in the order of the SMILES: C8, C7, O5

Positions:
H1 -0.31 -2.02 2.51
C2 0.78 -1.13 -1.99
C3 0.81 -1.53 -0.71
C4 0.07 0.73 -0.67
C5 -1.03 1.74 -0.73
C6 0.12 -0.54 0.22
C7 -1.45 1.82 -2.02
H8 -0.90 -0.89 0.40
C9 0.10 0.16 -2.05
H10 1.24 -2.45 -0.35
H11 -1.01 0.61 -3.88
H12 1.83 -0.03 1.49
H13 1.23 -1.55 3.38
H14 1.14 -1.69 -2.84
H15 0.47 0.85 3.40
H16 1.01 1.27 -0.49
C17 -0.77 0.82 -2.85
C18 0.44 -1.26 2.69
H19 -1.32 2.39 0.08
C20 0.79 -0.35 1.55
H21 -2.19 2.52 -2.39
H22 -1.06 0.37 2.52
C23 -0.01 0.18 2.71

Bonds of each atom but hydrogen, with their lengths:
C2: C3 1.34, C9 1.46, H14 1.08
C3: C2 1.34, C6 1.52, H10 1.08
C4: C5 1.49, C6 1.55, C9 1.49, H16 1.10
C5: C4 1.49, C7 1.36, H19 1.08
C6: C3 1.52, C4 1.55, H8 1.09, C20 1.50
C7: C5 1.36, C17 1.47, H21 1.08
C9: C2 1.46, C4 1.49, C17 1.35
C17: C7 1.47, C9 1.35, H11 1.08
C18: H1 1.08, H13 1.09, C20 1.50, C23 1.51
C20: C6 1.50, H12 1.09, C18 1.50, C23 1.51
C23: H15 1.07, C18 1.51, C20 1.51, H22 1.08

Double bonds: C2=C3, C5=C7, C9=C17

SMILES: C1=C[C@@H]2C(=C1)C=C[C@H]2C1CC1

Atoms in the order of the SMILES: C7, C5, C4, C9, C17, C2, C3, C6, C20, C18, C23

Positions:
H1 2.85 0.10 1.38
N2 -3.95 2.01 -1.02
N3 -3.05 -0.20 -0.29
H4 -1.48 -1.38 0.21
C5 -3.48 1.01 -0.69
C6 -1.78 -0.39 -0.11
H7 1.20 1.32 -0.30
H8 3.13 -1.60 0.90
C9 0.56 0.46 -0.13
H10 3.25 -0.27 -0.28
C11 1.25 -0.79 0.28
C12 -0.77 0.63 -0.30
H13 -1.13 1.61 -0.59
C14 2.72 -0.64 0.59
O15 0.69 -1.86 0.35

Bonds of each atom but hydrogen, with their lengths:
N2: C5 1.15
N3: C5 1.34, C6 1.30
C5: N2 1.15, N3 1.34
C6: N3 1.30, H4 1.08, C12 1.45
C9: H7 1.09, C11 1.49, C12 1.35
C11: C9 1.49, C14 1.51, O15 1.21
C12: C6 1.45, C9 1.35, H13 1.08
C14: H1 1.09, H8 1.09, H10 1.08, C11 1.51
O15: C11 1.21

Double bonds: N3=C6, C9=C12, C11=O15
Triple bond: N2#C5

C9=C12 Z: C11 and C6 on the same side
C6=N3 Z: C12 and C5 on the same side

SMILES: CC(=O)/C=C\C=N/C#N

Atoms in the order of the SMILES: C14, C11, O15, C9, C12, C6, N3, C5, N2